Bond lengths and angles (calculated, isolated molecules, atoms numbered as in the SMILES, hydrogens last)

C=C/C=C(/C(=O)C(=O)O)c1ccc([N+](=O)[O-])cc1

{"bond": "C1=C2", "length_angstrom": 1.341}
{"bond": "C2-C3", "length_angstrom": 1.447}
{"bond": "C3=C4", "length_angstrom": 1.357}
{"bond": "C4-C5", "length_angstrom": 1.468}
{"bond": "C5=O6", "length_angstrom": 1.222}
{"bond": "C5-C7", "length_angstrom": 1.554}
{"bond": "C7=O8", "length_angstrom": 1.199}
{"bond": "C7-O9", "length_angstrom": 1.327}
{"bond": "C4-C10", "length_angstrom": 1.486}
{"bond": "C10:C11", "length_angstrom": 1.397}
{"bond": "C11:C12", "length_angstrom": 1.387}
{"bond": "C12:C13", "length_angstrom": 1.386}
{"bond": "C13-N14", "length_angstrom": 1.469}
{"bond": "N14=O15", "length_angstrom": 1.222}
{"bond": "N14-O16", "length_angstrom": 1.222}
{"bond": "C13:C17", "length_angstrom": 1.385}
{"bond": "C17:C18", "length_angstrom": 1.389}
{"bond": "C18:C10", "length_angstrom": 1.396}
{"bond": "C1-H19", "length_angstrom": 1.082}
{"bond": "C1-H20", "length_angstrom": 1.080}
{"bond": "C2-H21", "length_angstrom": 1.082}
{"bond": "C3-H22", "length_angstrom": 1.081}
{"bond": "O9-H23", "length_angstrom": 0.974}
{"bond": "C11-H24", "length_angstrom": 1.080}
{"bond": "C12-H25", "length_angstrom": 1.078}
{"bond": "C17-H26", "length_angstrom": 1.078}
{"bond": "C18-H27", "length_angstrom": 1.081}

{"angle": "C1-C2-C3", "value_degrees": 121.1}
{"angle": "C2-C3-C4", "value_degrees": 125.0}
{"angle": "C3-C4-C5", "value_degrees": 121.9}
{"angle": "C3-C4-C10", "value_degrees": 122.5}
{"angle": "C5-C4-C10", "value_degrees": 115.6}
{"angle": "C4-C5-O6", "value_degrees": 121.9}
{"angle": "C4-C5-C7", "value_degrees": 123.2}
{"angle": "O6-C5-C7", "value_degrees": 115.0}
{"angle": "C5-C7-O8", "value_degrees": 126.2}
{"angle": "C5-C7-O9", "value_degrees": 110.7}
{"angle": "O8-C7-O9", "value_degrees": 123.1}
{"angle": "C4-C10-C11", "value_degrees": 120.7}
{"angle": "C4-C10-C18", "value_degrees": 120.0}
{"angle": "C11-C10-C18", "value_degrees": 119.3}

C=C/C=C(\C(=O)C(=O)O)c1ccc([N+](=O)[O-])cc1

{"bond": "C1=C2", "length_angstrom": 1.340}
{"bond": "C2-C3", "length_angstrom": 1.448}
{"bond": "C3=C4", "length_angstrom": 1.353}
{"bond": "C4-C5", "length_angstrom": 1.480}
{"bond": "C5=O6", "length_angstrom": 1.216}
{"bond": "C5-C7", "length_angstrom": 1.544}
{"bond": "C7=O8", "length_angstrom": 1.197}
{"bond": "C7-O9", "length_angstrom": 1.331}
{"bond": "C4-C10", "length_angstrom": 1.477}
{"bond": "C10:C11", "length_angstrom": 1.397}
{"bond": "C11:C12", "length_angstrom": 1.386}
{"bond": "C12:C13", "length_angstrom": 1.386}
{"bond": "C13-N14", "length_angstrom": 1.468}
{"bond": "N14=O15", "length_angstrom": 1.222}
{"bond": "N14-O16", "length_angstrom": 1.222}
{"bond": "C13:C17", "length_angstrom": 1.386}
{"bond": "C17:C18", "length_angstrom": 1.386}
{"bond": "C18:C10", "length_angstrom": 1.397}
{"bond": "C1-H19", "length_angstrom": 1.082}
{"bond": "C1-H20", "length_angstrom": 1.079}
{"bond": "C2-H21", "length_angstrom": 1.080}
{"bond": "C3-H22", "length_angstrom": 1.085}
{"bond": "O9-H23", "length_angstrom": 0.971}
{"bond": "C11-H24", "length_angstrom": 1.082}
{"bond": "C12-H25", "length_angstrom": 1.078}
{"bond": "C17-H26", "length_angstrom": 1.078}
{"bond": "C18-H27", "length_angstrom": 1.081}

{"angle": "C1-C2-C3", "value_degrees": 121.0}
{"angle": "C2-C3-C4", "value_degrees": 127.7}
{"angle": "C3-C4-C5", "value_degrees": 120.8}
{"angle": "C3-C4-C10", "value_degrees": 121.3}
{"angle": "C5-C4-C10", "value_degrees": 117.9}
{"angle": "C4-C5-O6", "value_degrees": 124.9}
{"angle": "C4-C5-C7", "value_degrees": 118.0}
{"angle": "O6-C5-C7", "value_degrees": 117.1}
{"angle": "C5-C7-O8", "value_degrees": 123.5}
{"angle": "C5-C7-O9", "value_degrees": 112.2}
{"angle": "O8-C7-O9", "value_degrees": 124.2}
{"angle": "C4-C10-C11", "value_degrees": 119.8}
{"angle": "C4-C10-C18", "value_degrees": 121.0}
{"angle": "C11-C10-C18", "value_degrees": 119.2}

C=C/C=C(/C(=O)C(=O)OC)C(F)F

{"bond": "C1=C2", "length_angstrom": 1.340}
{"bond": "C2-C3", "length_angstrom": 1.448}
{"bond": "C3=C4", "length_angstrom": 1.350}
{"bond": "C4-C5", "length_angstrom": 1.472}
{"bond": "C5=O6", "length_angstrom": 1.214}
{"bond": "C5-C7", "length_angstrom": 1.531}
{"bond": "C7=O8", "length_angstrom": 1.205}
{"bond": "C7-O9", "length_angstrom": 1.327}
{"bond": "O9-C10", "length_angstrom": 1.436}
{"bond": "C4-C11", "length_angstrom": 1.503}
{"bond": "C11-F12", "length_angstrom": 1.363}
{"bond": "C11-F13", "length_angstrom": 1.362}
{"bond": "C1-H14", "length_angstrom": 1.080}
{"bond": "C1-H15", "length_angstrom": 1.082}
{"bond": "C2-H16", "length_angstrom": 1.080}
{"bond": "C3-H17", "length_angstrom": 1.083}
{"bond": "C10-H18", "length_angstrom": 1.083}
{"bond": "C10-H19", "length_angstrom": 1.087}
{"bond": "C10-H20", "length_angstrom": 1.086}
{"bond": "C11-H21", "length_angstrom": 1.085}

{"angle": "C1-C2-C3", "value_degrees": 120.7}
{"angle": "C2-C3-C4", "value_degrees": 125.9}
{"angle": "C3-C4-C5", "value_degrees": 122.2}
{"angle": "C3-C4-C11", "value_degrees": 122.6}
{"angle": "C5-C4-C11", "value_degrees": 115.2}
{"angle": "C4-C5-O6", "value_degrees": 123.0}
{"angle": "C4-C5-C7", "value_degrees": 118.9}
{"angle": "O6-C5-C7", "value_degrees": 118.1}
{"angle": "C5-C7-O8", "value_degrees": 124.0}
{"angle": "C5-C7-O9", "value_degrees": 110.6}
{"angle": "O8-C7-O9", "value_degrees": 125.4}
{"angle": "C7-O9-C10", "value_degrees": 114.5}
{"angle": "C4-C11-F12", "value_degrees": 110.4}
{"angle": "C4-C11-F13", "value_degrees": 110.6}

C=C/C=C(\C(=O)C(=O)OC)C(F)F

{"bond": "C1=C2", "length_angstrom": 1.340}
{"bond": "C2-C3", "length_angstrom": 1.449}
{"bond": "C3=C4", "length_angstrom": 1.348}
{"bond": "C4-C5", "length_angstrom": 1.484}
{"bond": "C5=O6", "length_angstrom": 1.210}
{"bond": "C5-C7", "length_angstrom": 1.532}
{"bond": "C7=O8", "length_angstrom": 1.207}
{"bond": "C7-O9", "length_angstrom": 1.321}
{"bond": "O9-C10", "length_angstrom": 1.436}
{"bond": "C4-C11", "length_angstrom": 1.505}
{"bond": "C11-F12", "length_angstrom": 1.367}
{"bond": "C11-F13", "length_angstrom": 1.355}
{"bond": "C1-H14", "length_angstrom": 1.082}
{"bond": "C1-H15", "length_angstrom": 1.080}
{"bond": "C2-H16", "length_angstrom": 1.078}
{"bond": "C3-H17", "length_angstrom": 1.084}
{"bond": "C10-H18", "length_angstrom": 1.086}
{"bond": "C10-H19", "length_angstrom": 1.083}
{"bond": "C10-H20", "length_angstrom": 1.086}
{"bond": "C11-H21", "length_angstrom": 1.086}

{"angle": "C1-C2-C3", "value_degrees": 120.3}
{"angle": "C2-C3-C4", "value_degrees": 127.7}
{"angle": "C3-C4-C5", "value_degrees": 123.4}
{"angle": "C3-C4-C11", "value_degrees": 119.8}
{"angle": "C5-C4-C11", "value_degrees": 116.8}
{"angle": "C4-C5-O6", "value_degrees": 124.6}
{"angle": "C4-C5-C7", "value_degrees": 116.2}
{"angle": "O6-C5-C7", "value_degrees": 119.1}
{"angle": "C5-C7-O8", "value_degrees": 121.9}
{"angle": "C5-C7-O9", "value_degrees": 112.2}
{"angle": "O8-C7-O9", "value_degrees": 125.8}
{"angle": "C7-O9-C10", "value_degrees": 114.3}
{"angle": "C4-C11-F12", "value_degrees": 108.6}
{"angle": "C4-C11-F13", "value_degrees": 110.9}